Computed enthalpies of isomers (gas phase, 298.15 K)

**C7H14N2O (±0.2 kcal/mol)**

isomer,relative enthalpy (kcal/mol)
NC[C@@H]1CC[C@H](CN)C1=O,0.7
NC[C@@H]1CC[C@@H](CN)C1=O,0.0

**C4H7NO3 (±0.18 kcal/mol)**

isomer,relative enthalpy (kcal/mol)
C[C@@H](O)/C=C\[N+](=O)[O-],1.7
C[C@@H](O)/C=C/[N+](=O)[O-],0.0

**C4H5F3OS (±0.4 kcal/mol)**

isomer,relative enthalpy (kcal/mol)
CC(=S)OCC(F)(F)F,15.0
CSC(=O)CC(F)(F)F,2.2
CC(=O)SCC(F)(F)F,0.0

**C14H19NO (±0.3 kcal/mol)**

isomer,relative enthalpy (kcal/mol)
C=CO[C@@H](/C=C\C(C)(C)C)c1ccncc1,4.4
C=CO[C@@H](/C=C/C(C)(C)C)c1ccncc1,0.0